# Conformers, computed (isolated molecules, atoms numbered as in the SMILES, hydrogens last, from a machine-learned potential, ±0.4 kJ/mol)

## COC(=O)c1cccc(C(N)=O)c1OC(F)(F)F

conformer: shape, energy above the lowest (kJ/mol)
1: C1-O2-C3-O4 -3°; O2-C3-C5-C6 151°; C8-C9-C10-N11 -154°; C9-C10-N11-H25 -11°; C9-C13-O14-C15 95°, 0.00
2: C1-O2-C3-O4 0°; O2-C3-C5-C6 33°; C8-C9-C10-N11 153°; C9-C10-N11-H25 178°; C9-C13-O14-C15 -94°, 1.49
3: C1-O2-C3-O4 4°; O2-C3-C5-C6 -142°; C8-C9-C10-N11 -143°; C9-C10-N11-H25 176°; C9-C13-O14-C15 -110°, 11.06

## COC(=O)c1cccc([C@H](O)N2CCc3ccccc32)n1

1: C1-O2-C3-O4 0°; O2-C3-C5-C6 -179°; C8-C9-C10-O11 -176°; C9-C10-O11-H29 -7°; C9-C10-N12-C13 63°; hydrogen bond O11-H···N21 1.96 Å, 0.00
2: C1-O2-C3-O4 0°; O2-C3-C5-C6 -177°; C8-C9-C10-O11 173°; C9-C10-O11-H29 2°; C9-C10-N12-C13 -163°; hydrogen bond O11-H···N21 1.96 Å, 1.97
3: C1-O2-C3-O4 0°; O2-C3-C5-C6 5°; C8-C9-C10-O11 -180°; C9-C10-O11-H29 -3°; C9-C10-N12-C13 64°; hydrogen bond O11-H···N21 1.96 Å, 4.41
4: C1-O2-C3-O4 0°; O2-C3-C5-C6 3°; C8-C9-C10-O11 173°; C9-C10-O11-H29 3°; C9-C10-N12-C13 -163°; hydrogen bond O11-H···N21 1.97 Å, 6.55